## Electron affinities of radicals (computed, gas phase, 298.15 K, from a machine-learned potential, ±2 kJ/mol)

radical: anion; electron affinity (kJ/mol)
CN(C)c1nc(C([O])=O)co1: CN(C)c1nc(C(=O)[O-])co1; 338.0